Conformers (computed, gas phase, atoms numbered as in the SMILES, hydrogens last, ±0.1 kcal/mol):

OCC[C@@H]1CCC=C[C@H]1F

| conformer | shape | energy above the lowest (kcal/mol) |
| --- | --- | --- |
| 1 | H11-O1-C2-C3 -79°; O1-C2-C3-C4 55°; C2-C3-C4-C5 176° | 0.00 |
| 2 | H11-O1-C2-C3 59°; O1-C2-C3-C4 -179°; C2-C3-C4-C5 -69° | 1.80 |
| 3 | H11-O1-C2-C3 -163°; O1-C2-C3-C4 62°; C2-C3-C4-C5 -170° | 1.81 |
| 4 | H11-O1-C2-C3 -178°; O1-C2-C3-C4 -178°; C2-C3-C4-C5 -71° | 2.09 |
| 5 | H11-O1-C2-C3 174°; O1-C2-C3-C4 61°; C2-C3-C4-C5 42° | 2.25 |

OCC[C@@H]1CCC=C[C@@H]1c1ccc(Cl)cc1

| conformer | shape | energy above the lowest (kcal/mol) |
| --- | --- | --- |
| 1 | H17-O1-C2-C3 -179°; O1-C2-C3-C4 -65°; C2-C3-C4-C5 -152°; C8-C9-C10-C11 -39° | 0.00 |
| 2 | H17-O1-C2-C3 -61°; O1-C2-C3-C4 -56°; C2-C3-C4-C5 -55°; C8-C9-C10-C11 -31° | 0.06 |
| 3 | H17-O1-C2-C3 63°; O1-C2-C3-C4 59°; C2-C3-C4-C5 -166°; C8-C9-C10-C11 137° | 0.08 |
| 4 | H17-O1-C2-C3 67°; O1-C2-C3-C4 -64°; C2-C3-C4-C5 -68°; C8-C9-C10-C11 140° | 0.17 |
| 5 | H17-O1-C2-C3 176°; O1-C2-C3-C4 79°; C2-C3-C4-C5 -60°; C8-C9-C10-C11 150° | 0.75 |

OCC[C@@H]1CCC=C[C@@H]1c1ccc(F)cc1

| conformer | shape | energy above the lowest (kcal/mol) |
| --- | --- | --- |
| 1 | H17-O1-C2-C3 178°; O1-C2-C3-C4 61°; C2-C3-C4-C5 -166°; C8-C9-C10-C11 137° | 0.00 |
| 2 | H17-O1-C2-C3 -61°; O1-C2-C3-C4 -56°; C2-C3-C4-C5 -55°; C8-C9-C10-C11 -31° | 0.09 |
| 3 | H17-O1-C2-C3 66°; O1-C2-C3-C4 -63°; C2-C3-C4-C5 -67°; C8-C9-C10-C11 140° | 0.14 |
| 4 | H17-O1-C2-C3 64°; O1-C2-C3-C4 62°; C2-C3-C4-C5 -144°; C8-C9-C10-C11 152° | 0.84 |
| 5 | H17-O1-C2-C3 -59°; O1-C2-C3-C4 -171°; C2-C3-C4-C5 -56°; C8-C9-C10-C11 -32° | 0.94 |